A relaxed molecule, calculated positions (Å). Atoms in the order of the SMILES, hydrogens last

atom x y z
C1 -0.868 4.218 -3.317
O2 -1.657 3.628 -2.276
C3 -1.371 2.343 -2.029
O4 -0.543 1.699 -2.609
C5 -2.275 1.827 -0.930
O6 -1.917 0.513 -0.550
C7 -0.779 0.443 0.181
O8 -0.167 1.420 0.532
C9 -0.439 -0.959 0.481
C10 0.642 -1.252 1.205
C11 1.082 -2.632 1.568
C12 1.093 -2.796 3.087
C13 2.470 -2.909 0.991
H14 0.185 4.186 -3.050
H15 -1.017 3.682 -4.251
H16 -1.214 5.241 -3.399
H17 -3.295 1.772 -1.305
H18 -2.232 2.510 -0.085
H19 -1.095 -1.722 0.087
H20 1.254 -0.426 1.561
H21 0.373 -3.344 1.140
H22 1.781 -2.083 3.543
H23 1.418 -3.800 3.360
H24 0.103 -2.628 3.510
H25 3.195 -2.197 1.389
H26 2.800 -3.912 1.259
H27 2.471 -2.822 -0.094

Bonds of each atom but hydrogen, with their lengths:
C1: O2 1.433, H14 1.087, H15 1.087, H16 1.083
O2: C1 1.433, C3 1.339
C3: O2 1.339, O4 1.199, C5 1.514
O4: C3 1.199
C5: C3 1.514, O6 1.414, H17 1.088, H18 1.087
O6: C5 1.414, C7 1.354
C7: O6 1.354, O8 1.205, C9 1.474
O8: C7 1.205
C9: C7 1.474, C10 1.334, H19 1.081
C10: C9 1.334, C11 1.493, H20 1.088
C11: C10 1.493, C12 1.528, C13 1.528, H21 1.092
C12: C11 1.528, H22 1.091, H23 1.090, H24 1.090
C13: C11 1.528, H25 1.091, H26 1.089, H27 1.088

Double bonds: C3=O4, C7=O8, C9=C10

C9=C10 E: C7 and C11 on opposite sides

SMILES: COC(=O)COC(=O)/C=C/C(C)C